Heats of reaction (calculated, isolated molecules, 298.15 K, machine-learned potential, ±3 kJ/mol)

| reaction | reaction enthalpy (kJ/mol) | Gibbs energy of reaction (kJ/mol) |
| --- | --- | --- |
| C=CCC=Cc1cccc(F)c1 + water (O) = OCCCC=Cc1cccc(F)c1 | -36 | 13 |